**Conformers, computed (gas phase, atoms numbered as in the SMILES, hydrogens last, machine-learned potential, ±0.4 kJ/mol)**

C/C=C\[C@H](C=O)c1ccc(C#N)cc1:

conformer	shape	relative energy (kJ/mol)
1	C2-C3-C4-C5 -74°; C3-C4-C5-O6 113°; C3-C4-C7-C8 52°	0.00
2	C2-C3-C4-C5 -155°; C3-C4-C5-O6 -13°; C3-C4-C7-C8 -117°	0.75
3	C2-C3-C4-C5 -97°; C3-C4-C5-O6 -114°; C3-C4-C7-C8 -115°	1.08

CC(=O)N[C@H]1C[C@H](C(F)F)[C@@H](Cl)[C@H]2CCCC[C@H]21:

conformer	shape	relative energy (kJ/mol)
1	C1-C2-N4-C5 -176°; C2-N4-C5-C6 93°; C6-C7-C8-F9 65°; N4 on C5 equatorial; C8 on C7 axial; Cl12 on C11 axial; C14 on C13 equatorial; C17 on C18 axial; C11 on C13 axial; C5 on C18 equatorial	0.00
2	C1-C2-N4-C5 173°; C2-N4-C5-C6 158°; C6-C7-C8-F9 173°; N4 on C5 equatorial; C8 on C7 axial; Cl12 on C11 axial; C14 on C13 equatorial; C17 on C18 axial; C11 on C13 axial; C5 on C18 equatorial	2.41
3	C1-C2-N4-C5 -177°; C2-N4-C5-C6 83°; C6-C7-C8-F9 -68°	7.54
4	C1-C2-N4-C5 171°; C2-N4-C5-C6 135°; C6-C7-C8-F9 55°	10.23
5	C1-C2-N4-C5 -13°; C2-N4-C5-C6 150°; C6-C7-C8-F9 176°; N4 on C5 equatorial; C8 on C7 axial; Cl12 on C11 axial; C14 on C13 equatorial; C17 on C18 axial; C11 on C13 axial; C5 on C18 equatorial	11.13

CC(=O)N[C@H]1C[C@H](C(F)F)[C@@H](Cl)[C@H]2CCCC[C@@H]21:

conformer	shape	relative energy (kJ/mol)
1	C1-C2-N4-C5 -178°; C2-N4-C5-C6 77°; C6-C7-C8-F9 -69°	0.00
2	C1-C2-N4-C5 -179°; C2-N4-C5-C6 -62°; C6-C7-C8-F9 59°	12.62
3	C1-C2-N4-C5 -176°; C2-N4-C5-C6 77°; C6-C7-C8-F9 -66°	15.77
4	C1-C2-N4-C5 -178°; C2-N4-C5-C6 -57°; C6-C7-C8-F9 -62°	20.56